# Geometry and vibrations (computed, gas phase, Å, at the energy minimum)

## N/C(=C\C(=O)O)C1CC1, C6H9NO2

18
N/C(=C\C(=O)O)C1CC1
C 1.0079 1.0083 0.1060
H 2.0041 1.0638 0.5249
H 0.8730 -2.2246 -0.5820
H 2.0337 -0.9935 -1.0046
C 0.1496 2.2242 0.2607
H -0.9135 2.0835 0.3733
C 0.7433 1.9086 -1.0804
C 0.4408 -0.3638 0.0908
C -1.3529 -1.9741 0.5142
O -0.8312 -2.9576 0.0094
H 0.0735 1.5251 -1.8352
H -1.3617 0.1133 1.0970
C -0.7892 -0.6514 0.6030
H 0.5640 3.0487 0.8190
N 1.2511 -1.2966 -0.4577
H -2.8604 -2.9747 0.9444
O -2.5878 -2.0571 1.0625
H 1.5556 2.5179 -1.4452

Vibrational wavenumbers, cm⁻¹: 35, 107, 123, 174, 260, 287, 346, 395, 466, 497, 580, 640, 669, 704, 770, 786, 810, 836, 848, 923, 976, 984, 1057, 1090, 1111, 1131, 1138, 1162, 1207, 1228, 1268, 1346, 1421, 1463, 1473, 1519, 1609, 1670, 1739, 3149, 3159, 3164, 3240, 3252, 3256, 3523, 3712, 3785
Zero-point energy: 389.3 kJ/mol
Entropy at 298.15 K (vibrations below 60 cm^-1 counted as 60): 389.3 J/(mol K)
Rotational constants (GHz): 3.427, 0.954, 0.790

## N/C(=C\C(F)(F)F)C1CC1, C6H8F3N

18
N/C(=C\C(F)(F)F)C1CC1
H 0.9223 2.7381 -1.4473
C 0.5397 2.0235 0.6307
F 0.0084 -3.0537 -0.0943
H -0.0640 -0.3618 1.7827
C -0.3117 -2.3725 1.0273
H 1.8011 1.2042 -0.9900
C -0.4155 -0.2272 -0.2808
C 0.9787 1.8776 -0.7991
C -0.2274 -0.9043 0.8671
F -1.5405 -2.7976 1.3743
H 0.1758 2.9857 0.9548
H -0.6605 -1.7660 -1.6061
F 0.5178 -2.8036 1.9873
H -0.5110 -0.2326 -2.2964
N -0.7728 -0.7748 -1.4922
C -0.3142 1.2551 -0.3258
H 1.0941 1.4701 1.3724
H -1.2206 1.7397 -0.6646

Vibrational wavenumbers, cm⁻¹: 16, 60, 98, 164, 228, 261, 338, 396, 430, 469, 489, 541, 554, 589, 676, 697, 753, 789, 837, 844, 870, 944, 973, 1056, 1086, 1093, 1131, 1138, 1144, 1163, 1206, 1229, 1288, 1308, 1387, 1460, 1472, 1520, 1662, 1726, 3147, 3158, 3163, 3238, 3241, 3252, 3593, 3706
Zero-point energy: 362.4 kJ/mol
Entropy at 298.15 K (vibrations below 60 cm^-1 counted as 60): 409.4 J/(mol K)
Rotational constants (GHz): 2.599, 0.744, 0.669

## N/C(=C/C1CCC1)C1CC1, C9H15N

25
N/C(=C/C1CCC1)C1CC1
C -0.7060 0.8830 -0.0017
H 0.7001 -1.8626 1.9489
N -0.5017 -2.9003 -0.3915
C 2.3351 -1.9601 0.4813
H 0.7630 2.2593 -1.0622
C -1.2608 2.9494 -0.2828
H 2.9431 -2.5483 1.1509
H 2.4519 -2.1888 -0.5682
C -0.8430 -0.5197 -0.4728
H 2.4784 -0.1350 1.7475
H -0.0685 0.9375 0.8795
C -0.2913 1.9915 -1.0059
H -0.7561 3.4866 0.5191
C 2.0574 -0.5270 0.8343
H -1.1401 -2.9571 -1.1695
H -0.6516 1.7485 -2.0062
H 0.3001 -3.4952 -0.5312
H -2.3890 1.7278 1.2719
H -1.6109 -0.6910 -1.2249
H 1.9973 0.1753 0.0172
C -1.9957 1.7049 0.2577
C 0.9599 -1.5407 0.9483
C -0.1593 -1.5873 -0.0300
H -2.7863 1.3922 -0.4257
H -1.8260 3.6573 -0.8841

Vibrational wavenumbers, cm⁻¹: 45, 89, 109, 118, 183, 245, 275, 336, 368, 406, 440, 526, 594, 651, 698, 749, 788, 804, 822, 831, 852, 912, 936, 938, 948, 960, 996, 1035, 1055, 1089, 1090, 1124, 1133, 1143, 1192, 1199, 1209, 1221, 1229, 1253, 1262, 1262, 1276, 1288, 1334, 1386, 1460, 1471, 1481, 1491, 1515, 1516, 1643, 1719, 3048, 3052, 3066, 3084, 3105, 3108, 3114, 3130, 3141, 3149, 3154, 3230, 3245, 3539, 3645
Zero-point energy: 589.2 kJ/mol
Entropy at 298.15 K (vibrations below 60 cm^-1 counted as 60): 416.3 J/(mol K)
Rotational constants (GHz): 2.394, 0.776, 0.649

## N/C(=C/CF)C1CC1, C6H10FN

18
N/C(=C/CF)C1CC1
F -2.3961 -1.5262 -0.1305
H -3.1289 0.1594 0.6599
H 0.9153 0.3335 2.7437
C 1.7026 -0.3019 -1.1058
H -2.0100 0.3641 -0.7017
C 0.3152 -0.2878 -1.6778
C 0.1696 0.3596 0.8497
H 0.1705 0.1666 -2.6459
C -1.0721 -0.0384 1.1800
H 2.0735 0.4274 1.5368
C 0.6505 0.6201 -0.5330
H -0.3104 -1.1420 -1.4710
H -1.2861 -0.2485 2.2218
H 0.7856 1.6683 -0.7659
C -2.1916 -0.1790 0.2216
N 1.1317 0.6505 1.8129
H 1.9768 -1.1652 -0.5170
H 2.5038 0.1395 -1.6779

Vibrational wavenumbers, cm⁻¹: 68, 103, 142, 216, 256, 308, 378, 408, 498, 577, 595, 649, 736, 812, 832, 842, 921, 955, 984, 996, 1058, 1103, 1114, 1126, 1140, 1187, 1211, 1226, 1260, 1296, 1357, 1407, 1462, 1475, 1518, 1522, 1646, 1716, 3076, 3134, 3143, 3154, 3156, 3159, 3234, 3251, 3558, 3668
Zero-point energy: 404.5 kJ/mol
Entropy at 298.15 K (vibrations below 60 cm^-1 counted as 60): 376.4 J/(mol K)
Rotational constants (GHz): 2.702, 1.605, 1.119

## N/C(=C\CF)C1CC1, C6H10FN

18
N/C(=C\CF)C1CC1
F 3.2664 -0.3395 -0.1822
H 0.0288 -1.3128 -1.9640
C 0.2797 -0.3167 -0.2120
H 2.9960 1.3457 0.8864
H -1.4165 0.9646 1.5882
C -1.1038 -0.6968 0.1603
H -1.2955 -1.7627 0.1417
H 0.8102 0.5773 1.6093
C 1.1144 0.3585 0.5985
H 2.4011 1.3573 -0.7906
C 2.4596 0.7769 0.1315
H 1.6229 -0.8999 -1.6270
H -3.1464 -0.3033 -0.6486
C -1.8932 0.1023 1.1496
C -2.2428 0.1785 -0.3089
H -1.9713 1.0811 -0.8350
N 0.6504 -0.6734 -1.5014
H -2.5599 -0.4371 1.8040

Vibrational wavenumbers, cm⁻¹: 62, 93, 130, 190, 232, 269, 398, 469, 484, 562, 592, 676, 753, 774, 811, 842, 913, 952, 966, 1019, 1056, 1074, 1085, 1132, 1142, 1151, 1206, 1227, 1277, 1296, 1356, 1400, 1453, 1472, 1513, 1518, 1663, 1710, 3052, 3127, 3146, 3150, 3159, 3222, 3239, 3252, 3577, 3688
Zero-point energy: 403.9 kJ/mol
Entropy at 298.15 K (vibrations below 60 cm^-1 counted as 60): 380.5 J/(mol K)
Rotational constants (GHz): 4.853, 1.099, 0.973

## N/C(=C/CO)C1CC1, C6H11NO

19
N/C(=C/CO)C1CC1
C 0.8151 0.5372 0.2071
H 2.8393 0.7593 0.2246
H 2.1995 0.0786 1.6106
H -0.1702 -0.8190 -2.9042
H 0.4454 -1.8879 1.3951
H -0.6381 1.5332 -2.5940
H -1.3624 -1.1952 -0.1638
N 2.0460 0.7124 0.8431
O -0.9643 -0.5058 -2.4670
C 0.6591 0.7350 -1.1136
C -1.3682 -0.7611 0.8240
H 1.5489 0.9387 -1.7030
H -0.5156 -1.2756 2.8199
C -0.6452 0.7433 -1.8386
C -0.2820 -1.1827 1.7706
C -0.2721 0.2032 1.1641
H -0.5214 1.0045 1.8481
H -2.3457 -0.5615 1.2361
H -1.4684 0.9433 -1.1591

Vibrational wavenumbers, cm⁻¹: 74, 122, 142, 195, 218, 253, 308, 373, 404, 500, 579, 604, 660, 736, 813, 830, 840, 915, 951, 987, 1000, 1056, 1090, 1107, 1125, 1142, 1166, 1207, 1215, 1228, 1281, 1344, 1362, 1425, 1461, 1476, 1519, 1525, 1645, 1714, 3028, 3120, 3134, 3141, 3150, 3156, 3232, 3249, 3552, 3660, 3839
Zero-point energy: 435.8 kJ/mol
Entropy at 298.15 K (vibrations below 60 cm^-1 counted as 60): 383.3 J/(mol K)
Rotational constants (GHz): 2.665, 1.660, 1.144